Calculated positions (bohr), displacements from the relaxed shape (bohr), forces (hartree/bohr, ±0.00018) and work on the way back, half of force times distance (hartree), distorted molecules. Atoms in the order of the SMILES, hydrogens last

# C=C(/C=C\O)C(=O)O

C1: at (-0.734, -3.204, 1.579); moved by (0.300, -0.195, -0.388); force (0.0442, 0.3200, 0.1794); work (0.0594)
C2: at (-0.252, -0.902, 0.532); moved by (0.079, 0.057, -0.093); force (0.0012, -0.0100, 0.0059); work (0.0005)
C3: at (-0.063, 1.853, 2.156); moved by (-0.060, 0.379, 0.271); force (0.0021, -0.1067, -0.1653); work (0.0427)
C4: at (0.650, 3.991, 1.186); moved by (-0.036, 0.193, 0.090); force (-0.0020, -0.0978, -0.1960); work (0.0182)
O5: at (1.330, 4.740, -1.320); moved by (0.018, 0.094, -0.124); force (-0.0210, -0.0223, 0.0594); work (0.0049)
C6: at (0.107, -1.336, -2.268); moved by (0.034, -0.046, -0.135); force (-0.0041, 0.0791, 0.0307); work (0.0040)
O7: at (0.688, 0.537, -3.590); moved by (-0.006, 0.181, 0.018); force (-0.0100, -0.0675, -0.0102); work (0.0062)
O8: at (-0.521, -3.689, -2.922); moved by (-0.207, -0.037, 0.033); force (0.0269, 0.0273, -0.1217); work (0.0053)
H9: at (-1.134, -4.698, 1.114); moved by (0.159, 0.128, 0.025); force (-0.0605, -0.2783, -0.1180); work (0.0241)
H10: at (-1.240, -3.077, 3.665); moved by (0.111, -0.225, -0.313); force (0.0124, 0.0004, -0.0194); work (-0.0037)
H11: at (-0.268, 1.417, 3.904); moved by (0.129, 0.028, 0.014); force (-0.0146, -0.0142, 0.1152); work (0.0003)
H12: at (0.885, 5.065, 2.471); moved by (0.112, -0.218, -0.027); force (0.0346, 0.1703, 0.1499); work (0.0186)
H13: at (1.066, 3.182, -2.327); moved by (-0.121, -0.063, 0.060); force (0.0037, 0.0117, 0.0038); work (0.0005)
H14: at (-0.236, -3.557, -5.047); moved by (-0.233, 0.055, -0.296); force (-0.0132, -0.0120, 0.0863); work (0.0116)

Sum of the work: 0.1926 hartree. Energy above the relaxed shape: 0.1880 hartree

# CC(=O)CCO/C=C/c1ccc([N+](=O)[O-])cc1

C1: at (-10.302, 5.347, 0.378); moved by (0.000, 0.000, 0.000); force (0.0002, 0.0004, 0.0001); work (0.0000)
C2: at (-7.613, 4.533, 0.821); moved by (0.000, 0.000, 0.000); force (-0.0001, -0.0003, -0.0004); work (0.0000)
O3: at (-6.440, 5.154, 2.687); moved by (0.000, 0.000, 0.000); force (0.0000, 0.0000, 0.0000); work (0.0000)
C4: at (-6.441, 2.869, -1.186); moved by (0.000, 0.000, 0.000); force (0.0005, 0.0006, 0.0000); work (0.0000)
C5: at (-3.843, 1.964, -0.435); moved by (0.000, 0.000, 0.000); force (-0.0006, -0.0001, -0.0003); work (0.0000)
O6: at (-2.933, 0.435, -2.451); moved by (0.000, 0.000, 0.000); force (0.0002, 0.0001, 0.0002); work (0.0000)
C7: at (-0.654, -0.645, -2.105); moved by (0.000, 0.000, 0.000); force (-0.0008, 0.0000, -0.0005); work (0.0000)
C8: at (0.875, -0.396, -0.099); moved by (0.000, 0.000, 0.000); force (-0.0018, -0.0013, -0.0021); work (0.0000)
C9: at (3.325, -1.661, 0.121); moved by (0.000, 0.000, 0.000); force (0.0067, 0.0211, 0.0234); work (0.0000)
C10: at (4.013, -3.748, -1.362); moved by (0.000, 0.000, 0.000); force (0.0029, 0.0024, 0.0038); work (0.0000)
C11: at (6.360, -4.874, -1.106); moved by (0.000, 0.000, 0.000); force (-0.0001, -0.0003, -0.0003); work (0.0000)
C12: at (8.035, -3.918, 0.671); moved by (0.000, 0.000, 0.000); force (-0.0051, 0.0039, 0.0005); work (0.0000)
N13: at (10.516, -5.106, 0.953); moved by (0.000, 0.000, 0.000); force (0.0001, 0.0006, 0.0010); work (0.0000)
O14: at (11.955, -4.224, 2.532); moved by (0.000, 0.000, 0.000); force (0.0003, -0.0003, -0.0002); work (0.0000)
O15: at (11.004, -6.911, -0.406); moved by (0.000, 0.000, 0.000); force (-0.0004, 0.0004, 0.0000); work (0.0000)
C16: at (7.416, -1.882, 2.196); moved by (0.000, 0.000, 0.000); force (-0.0224, 0.0235, 0.0089); work (0.0000)
C17: at (5.020, -0.644, 2.003); moved by (-0.040, 0.129, 0.094); force (0.0364, -0.1070, -0.0774); work (0.0113)
H18: at (-10.853, 6.734, 1.784); moved by (0.000, 0.000, 0.000); force (0.0000, -0.0001, -0.0001); work (0.0000)
H19: at (-10.520, 6.125, -1.517); moved by (0.000, 0.000, 0.000); force (0.0000, -0.0001, 0.0002); work (0.0000)
H20: at (-11.537, 3.703, 0.510); moved by (0.000, 0.000, 0.000); force (-0.0001, -0.0001, -0.0001); work (0.0000)
H21: at (-6.346, 3.938, -2.951); moved by (0.000, 0.000, 0.000); force (0.0000, -0.0002, 0.0004); work (0.0000)
H22: at (-7.687, 1.267, -1.552); moved by (0.000, 0.000, 0.000); force (-0.0001, -0.0002, 0.0000); work (0.0000)
H23: at (-3.923, 0.858, 1.304); moved by (0.000, 0.000, 0.000); force (0.0000, 0.0000, 0.0000); work (0.0000)
H24: at (-2.570, 3.555, -0.122); moved by (0.000, 0.000, 0.000); force (0.0001, 0.0001, 0.0000); work (0.0000)
H25: at (-0.156, -1.785, -3.726); moved by (0.000, 0.000, 0.000); force (-0.0001, 0.0002, 0.0004); work (0.0000)
H26: at (0.355, 0.835, 1.447); moved by (0.000, 0.000, 0.000); force (-0.0001, -0.0003, -0.0005); work (0.0000)
H27: at (2.690, -4.533, -2.706); moved by (0.000, 0.000, 0.000); force (0.0001, 0.0010, 0.0010); work (0.0000)
H28: at (6.901, -6.483, -2.234); moved by (0.000, 0.000, 0.000); force (-0.0001, 0.0000, -0.0001); work (0.0000)
H29: at (8.762, -1.197, 3.564); moved by (0.000, 0.000, 0.000); force (0.0026, -0.0018, -0.0001); work (0.0000)
H30: at (4.555, 0.825, 3.080); moved by (0.000, 0.000, 0.000); force (-0.0182, 0.0576, 0.0424); work (0.0000)

Sum of the work: 0.0113 hartree. Energy above the relaxed shape: 0.0108 hartree

# N#Cc1ccc(CNC(=O)Cc2ccco2)cc1

N1: at (11.125, 3.329, -0.501); moved by (-0.026, 0.003, 0.020); force (0.0393, 0.0086, 0.0109); work (0.0004)
C2: at (9.126, 2.767, -1.074); moved by (0.032, -0.056, -0.001); force (-0.0477, -0.0053, -0.0128); work (0.0006)
C3: at (6.541, 2.213, -1.766); moved by (-0.003, 0.005, -0.008); force (0.0040, 0.0177, -0.0123); work (-0.0001)
C4: at (4.868, 4.154, -2.481); moved by (0.013, 0.019, -0.105); force (-0.0067, -0.0287, 0.0182); work (0.0013)
C5: at (2.341, 3.539, -2.983); moved by (-0.046, 0.011, 0.051); force (0.0445, -0.0194, 0.0000); work (0.0011)
C6: at (1.610, 1.039, -3.097); moved by (0.022, 0.016, -0.012); force (-0.0141, -0.0091, 0.0009); work (0.0002)
C7: at (-1.076, 0.352, -3.788); moved by (0.026, -0.011, -0.036); force (-0.0090, 0.0162, 0.0218); work (0.0006)
N8: at (-2.506, -0.656, -1.631); moved by (-0.024, 0.040, 0.004); force (0.0148, -0.0402, -0.0151); work (0.0010)
C9: at (-2.545, -3.264, -1.226); moved by (0.082, -0.039, 0.030); force (-0.0352, 0.0478, 0.0116); work (0.0022)
O10: at (-1.788, -4.735, -2.769); moved by (-0.044, 0.036, -0.053); force (0.0138, -0.0204, -0.0079); work (0.0005)
C11: at (-4.097, -4.060, 1.161); moved by (-0.034, -0.011, 0.058); force (0.0191, 0.0185, -0.0164); work (0.0009)
C12: at (-4.150, -2.139, 3.219); moved by (-0.006, 0.024, 0.048); force (0.0460, -0.0392, -0.0216); work (0.0011)
C13: at (-5.861, -0.540, 4.009); moved by (0.061, -0.038, 0.016); force (-0.0596, 0.0327, 0.0028); work (0.0024)
C14: at (-4.754, 0.900, 5.982); moved by (0.026, -0.019, -0.015); force (-0.0156, 0.0298, 0.0217); work (0.0006)
C15: at (-2.386, 0.055, 6.198); moved by (0.012, 0.042, -0.031); force (0.0079, 0.0030, 0.0102); work (0.0000)
O16: at (-1.897, -1.770, 4.550); moved by (0.072, 0.090, 0.028); force (-0.0154, -0.0254, -0.0264); work (0.0021)
C17: at (3.317, -0.868, -2.489); moved by (0.021, 0.028, -0.016); force (-0.0112, -0.0146, -0.0082); work (0.0003)
C18: at (5.753, -0.270, -1.890); moved by (-0.008, 0.043, -0.081); force (0.0209, -0.0185, 0.0173); work (0.0012)
H19: at (5.493, 6.030, -2.342); moved by (0.016, -0.049, -0.007); force (0.0052, 0.0230, -0.0023); work (0.0005)
H20: at (1.096, 4.957, -3.449); moved by (0.021, -0.064, 0.064); force (-0.0277, 0.0299, -0.0088); work (0.0015)
H21: at (-2.098, 2.045, -4.385); moved by (-0.003, 0.008, 0.034); force (0.0034, -0.0017, -0.0039); work (0.0001)
H22: at (-1.109, -1.027, -5.277); moved by (0.028, 0.027, -0.032); force (-0.0018, -0.0071, -0.0046); work (0.0000)
H23: at (-3.104, 0.436, -0.233); moved by (-0.039, -0.018, 0.005); force (-0.0008, 0.0117, 0.0086); work (0.0001)
H24: at (-5.968, -4.550, 0.504); moved by (0.021, -0.056, -0.011); force (-0.0055, 0.0020, 0.0001); work (0.0001)
H25: at (-3.175, -5.755, 1.689); moved by (0.016, 0.046, -0.046); force (0.0060, -0.0187, 0.0134); work (0.0007)
H26: at (-7.797, -0.300, 3.258); moved by (0.017, 0.030, -0.011); force (0.0176, -0.0052, 0.0068); work (0.0000)
H27: at (-5.591, 2.398, 7.156); moved by (0.032, 0.007, 0.044); force (0.0040, -0.0123, -0.0108); work (0.0002)
H28: at (-0.880, 0.401, 7.451); moved by (-0.032, -0.059, -0.008); force (0.0107, 0.0097, 0.0118); work (0.0005)
H29: at (2.755, -2.859, -2.547); moved by (0.082, -0.017, -0.023); force (-0.0006, 0.0096, -0.0006); work (0.0001)
H30: at (7.094, -1.751, -1.348); moved by (0.006, 0.041, -0.010); force (-0.0064, 0.0054, -0.0044); work (-0.0001)

Sum of the work: 0.0202 hartree. Energy above the relaxed shape: 0.0200 hartree

# CCC(=O)/C=C(\O)C(N)=O

C1: at (-6.024, 0.805, -1.224); moved by (0.298, -0.029, -0.031); force (-0.2028, -0.0022, -0.1267); work (0.0282)
C2: at (-4.053, 1.233, 0.230); moved by (-0.002, -0.009, -0.276); force (0.1492, 0.0087, 0.1721); work (0.0239)
C3: at (-1.432, -0.060, -0.503); moved by (0.215, -0.180, 0.015); force (-0.1070, 0.1177, 0.0879); work (0.0214)
O4: at (-1.494, -1.029, -2.429); moved by (0.126, -0.025, 0.136); force (0.0155, -0.1068, -0.1660); work (0.0090)
C5: at (0.612, 0.547, 0.872); moved by (-0.027, 0.150, -0.108); force (0.1438, -0.0550, 0.0558); work (0.0091)
C6: at (3.067, -1.015, 0.037); moved by (0.224, -0.428, -0.110); force (-0.1603, 0.2290, 0.3033); work (0.0836)
O7: at (3.035, -1.777, -1.953); moved by (-0.064, 0.058, 0.072); force (0.3256, -0.1301, -0.1179); work (0.0184)
C8: at (5.203, -0.338, 1.649); moved by (-0.026, -0.014, -0.026); force (-0.2554, 0.1339, 0.2103); work (0.0004)
N9: at (7.068, -1.072, 0.940); moved by (-0.201, 0.322, 0.357); force (0.1376, -0.1569, -0.3293); work (0.0979)
O10: at (5.194, 0.778, 3.901); moved by (-0.052, 0.012, 0.205); force (-0.0289, -0.0284, -0.0716); work (0.0068)
H11: at (-5.963, 1.467, -3.398); moved by (0.053, -0.214, -0.358); force (0.0034, -0.0014, 0.0508); work (0.0089)
H12: at (-8.188, 1.920, -0.186); moved by (-0.188, 0.244, 0.171); force (0.0659, -0.0341, -0.0359); work (0.0134)
H13: at (-6.616, -1.185, -1.603); moved by (0.054, -0.015, -0.120); force (0.0074, 0.0117, 0.0147); work (0.0008)
H14: at (-3.664, 3.324, 0.715); moved by (0.031, 0.073, -0.114); force (-0.0053, -0.0340, -0.0037); work (0.0011)
H15: at (-4.262, 0.040, 2.280); moved by (0.090, -0.390, -0.102); force (-0.0026, 0.0402, -0.0432); work (0.0058)
H16: at (0.655, 1.292, 2.829); moved by (0.025, -0.081, 0.060); force (-0.0024, -0.0044, -0.0202); work (0.0005)
H17: at (1.741, -1.819, -2.709); moved by (0.354, 0.029, 0.084); force (-0.2856, -0.0075, -0.1605); work (0.0574)
H18: at (8.527, -1.396, 1.551); moved by (-0.403, -0.073, 0.059); force (0.1964, -0.0263, 0.0988); work (0.0357)
H19: at (6.978, -2.261, -1.229); moved by (-0.130, 0.023, -0.147); force (0.0055, 0.0458, 0.0812); work (0.0058)

Sum of the work: 0.4280 hartree. Energy above the relaxed shape: 0.4277 hartree

# COCC[C@H](F)CC#N

C1: at (3.173, -2.897, 4.028); moved by (-0.016, -0.019, -0.112); force (0.0038, 0.0175, 0.0579); work (0.0034)
O2: at (1.995, -0.927, 2.758); moved by (0.036, 0.034, -0.001); force (-0.0093, -0.0106, -0.0205); work (0.0003)
C3: at (2.062, -1.451, 0.107); moved by (-0.032, -0.049, -0.024); force (0.0153, 0.0232, 0.0129); work (0.0010)
C4: at (0.634, 0.618, -1.175); moved by (-0.021, -0.067, 0.014); force (0.0137, 0.0317, 0.0041); work (0.0012)
C5: at (-2.088, 0.678, -0.462); moved by (0.032, 0.021, 0.055); force (-0.0228, -0.0086, -0.0285); work (0.0012)
F6: at (-3.177, -1.562, -1.414); moved by (0.010, 0.004, 0.016); force (-0.0001, 0.0015, 0.0063); work (-0.0001)
C7: at (-3.641, 2.844, -1.588); moved by (-0.032, -0.020, 0.016); force (0.0059, 0.0065, -0.0142); work (0.0003)
C8: at (-3.271, 3.164, -4.378); moved by (-0.025, 0.008, -0.050); force (-0.0229, -0.0171, 0.1481); work (0.0035)
N9: at (-2.853, 3.377, -6.415); moved by (0.062, -0.009, 0.060); force (0.0239, 0.0136, -0.1270); work (0.0031)
H10: at (2.329, -4.734, 3.840); moved by (0.023, -0.018, 0.029); force (-0.0085, -0.0085, -0.0094); work (0.0002)
H11: at (5.153, -2.976, 3.590); moved by (-0.033, 0.023, -0.035); force (0.0123, -0.0036, -0.0062); work (0.0001)
H12: at (3.041, -2.391, 6.110); moved by (0.009, 0.006, -0.020); force (0.0025, -0.0077, -0.0236); work (-0.0002)
H13: at (4.052, -1.410, -0.501); moved by (-0.015, 0.001, -0.012); force (-0.0042, -0.0026, -0.0011); work (0.0000)
H14: at (1.270, -3.262, -0.341); moved by (0.000, -0.016, -0.017); force (-0.0060, -0.0124, 0.0008); work (-0.0001)
H15: at (1.421, 2.520, -0.648); moved by (-0.034, 0.015, -0.005); force (-0.0014, -0.0179, -0.0020); work (0.0001)
H16: at (0.926, 0.446, -3.192); moved by (0.074, -0.043, 0.039); force (-0.0074, -0.0001, -0.0067); work (0.0004)
H17: at (-2.409, 0.698, 1.538); moved by (-0.047, 0.057, 0.012); force (0.0031, -0.0025, 0.0115); work (0.0001)
H18: at (-5.655, 2.563, -1.236); moved by (-0.045, -0.021, -0.013); force (0.0038, -0.0021, 0.0013); work (0.0001)
H19: at (-3.069, 4.587, -0.635); moved by (-0.049, -0.017, 0.037); force (-0.0016, -0.0003, -0.0038); work (0.0000)

Sum of the work: 0.0146 hartree. Energy above the relaxed shape: 0.0145 hartree